**Geometry, computed (isolated molecules, Å, at the energy minimum)**

18
C8H8OS
H -1.585 -2.506 1.615
H 0.909 4.094 -0.611
S -0.390 2.066 -1.002
C 1.885 2.269 0.136
C 0.345 0.620 -0.419
H 2.794 2.680 0.547
H -1.603 -3.128 -0.050
C 0.110 -1.854 0.328
H -0.291 -1.042 -1.615
C -0.333 -0.695 -0.578
H -1.994 -0.190 0.768
C 0.923 3.028 -0.463
C -1.767 -0.917 -0.009
H 2.175 0.111 0.585
O 1.170 -2.201 0.763
C 1.554 0.885 0.162
H -2.570 -0.937 -0.738
C -1.331 -2.283 0.582

Structure: O=C1CC[C@H]1c1cccs1

13
C5H6O2
C 0.430 0.178 0.691
H 1.245 0.034 1.399
H 0.023 -1.979 0.593
O 1.784 0.889 -1.314
O -1.563 1.461 1.045
H -1.454 -0.981 0.558
C -0.358 1.405 1.063
H 0.251 -1.542 -1.863
H 0.247 2.288 1.321
C -0.412 -1.041 0.262
C 0.902 0.283 -0.784
H -0.965 -0.252 -1.736
C -0.129 -0.741 -1.235

Structure: O=C[C@H]1CCC1=O

21
C10H10O
H 0.768 -1.481 0.451
H 1.098 1.916 2.134
H -0.697 -1.235 -4.482
H 2.388 0.327 0.415
H -2.751 0.397 4.658
H 1.210 1.431 -0.291
C 0.384 -0.969 -2.697
C -2.179 0.538 3.776
O -1.968 -0.773 0.244
C 0.417 -0.811 -1.502
C 0.334 -1.173 -4.141
H -1.068 1.788 1.047
C -0.745 0.878 1.565
H 0.818 -0.350 -4.664
C 0.773 0.944 1.773
C 0.448 -0.571 -0.069
C -1.542 0.702 2.767
H 0.840 -2.096 -4.417
C -0.931 -0.247 0.530
H 1.068 0.194 2.508
C 1.334 0.592 0.395

Structure: C#C[C@H]1CC[C@H](C#CC)C1=O

19
C8H8O3
H -0.397 -2.406 -0.546
H 1.384 1.008 -0.346
O -2.184 -0.588 0.367
C -0.225 -0.380 -3.049
O 0.036 2.854 1.116
C 1.323 -1.129 0.033
C -0.123 0.473 1.086
H 1.452 -1.794 0.889
H -2.404 1.111 1.131
H 2.056 0.572 1.218
C -0.067 -1.369 -0.579
C -0.981 -0.507 0.300
H -0.289 0.025 -4.028
C 1.278 0.331 0.501
H 2.121 -1.324 -0.677
H -0.143 0.103 2.119
O -2.003 1.987 1.268
C -0.159 -0.856 -1.944
C -0.675 1.890 1.142

Structure: C#C[C@H]1CC[C@@H](C(=O)O)C1=O

20
C8H9NO2
C 1.144 -0.697 -0.461
O -1.156 -1.468 -0.755
C 0.568 1.300 0.749
C -1.773 0.524 1.459
N -2.882 -0.182 1.126
H 2.603 0.857 0.041
H 1.460 -1.262 0.424
H 1.462 1.287 -1.232
H -1.239 1.279 -0.448
H 2.353 -2.372 -3.552
C 1.569 0.766 -0.279
C 1.623 -1.365 -1.658
C 2.013 -1.895 -2.667
C -0.383 -0.634 -0.357
H -3.516 -0.401 1.874
C -0.759 0.677 0.331
H -2.835 -0.800 0.332
O -1.600 1.045 2.542
H 0.822 0.956 1.752
H 0.527 2.385 0.780

Structure: C#C[C@H]1CC[C@H](C(N)=O)C1=O